Conformers (calculated, isolated molecules, atoms numbered as in the SMILES, hydrogens last, ±0.4 kJ/mol)

**C1CCCC(OC[C@@H]2CCC[C@@H]3CCCC[C@@H]32)CC1**

conformer  shape                                                  energy above the lowest (kJ/mol)
1          C4-C5-O6-C7 -70°; C5-O6-C7-C8 -167°; O6-C7-C8-C9 180°  0.0
2          C4-C5-O6-C7 -148°; C5-O6-C7-C8 83°; O6-C7-C8-C9 178°   2.7
3          C4-C5-O6-C7 -159°; C5-O6-C7-C8 73°; O6-C7-C8-C9 171°   3.7
4          C4-C5-O6-C7 -69°; C5-O6-C7-C8 -167°; O6-C7-C8-C9 53°   7.2
5          C4-C5-O6-C7 63°; C5-O6-C7-C8 170°; O6-C7-C8-C9 -67°    16.2

**C1CCCC(OC[C@@H]2CCC[C@@H]3CCCC[C@H]32)CC1**

conformer  shape                                                  energy above the lowest (kJ/mol)
1          C4-C5-O6-C7 -166°; C5-O6-C7-C8 174°; O6-C7-C8-C9 -53°  0.0
2          C4-C5-O6-C7 -170°; C5-O6-C7-C8 171°; O6-C7-C8-C9 59°   4.5
3          C4-C5-O6-C7 72°; C5-O6-C7-C8 178°; O6-C7-C8-C9 -66°    5.0
4          C4-C5-O6-C7 78°; C5-O6-C7-C8 -171°; O6-C7-C8-C9 -177°  7.6
5          C4-C5-O6-C7 -81°; C5-O6-C7-C8 -179°; O6-C7-C8-C9 -60°  8.5

**C1CCCC(OC[C@@H]2CCC[C@H]3CCCC[C@@H]32)CC1**

conformer  shape                                                                                                                                                            energy above the lowest (kJ/mol)
1          C4-C5-O6-C7 -159°; C5-O6-C7-C8 168°; O6-C7-C8-C9 70°; C7 on C8 axial; C13 on C12 equatorial; C16 on C17 equatorial; C11 on C12 equatorial; C8 on C17 equatorial  0.0
2          C4-C5-O6-C7 -160°; C5-O6-C7-C8 165°; O6-C7-C8-C9 66°                                                                                                             19.1
3          C4-C5-O6-C7 -167°; C5-O6-C7-C8 162°; O6-C7-C8-C9 66°                                                                                                             19.6
4          C4-C5-O6-C7 -150°; C5-O6-C7-C8 -176°; O6-C7-C8-C9 -51°                                                                                                           24.4
5          C4-C5-O6-C7 -79°; C5-O6-C7-C8 176°; O6-C7-C8-C9 -59°                                                                                                             24.9

**C1CCCC(OC[C@@H]2CCC[C@H]3CCCC[C@H]32)CC1**

conformer  shape                                                                                                                                                    energy above the lowest (kJ/mol)
1          C4-C5-O6-C7 -169°; C5-O6-C7-C8 175°; O6-C7-C8-C9 -174°; C7 on C8 axial; C13 on C12 equatorial; C16 on C17 axial; C11 on C12 axial; C8 on C17 equatorial  0.0
2          C4-C5-O6-C7 -152°; C5-O6-C7-C8 -176°; O6-C7-C8-C9 -54°; C7 on C8 axial; C13 on C12 equatorial; C16 on C17 axial; C11 on C12 axial; C8 on C17 equatorial  2.2
3          C4-C5-O6-C7 65°; C5-O6-C7-C8 -163°; O6-C7-C8-C9 -168°; C7 on C8 axial; C13 on C12 equatorial; C16 on C17 axial; C11 on C12 axial; C8 on C17 equatorial   8.3
4          C4-C5-O6-C7 -162°; C5-O6-C7-C8 164°; O6-C7-C8-C9 64°; C7 on C8 axial; C13 on C12 equatorial; C16 on C17 axial; C11 on C12 axial; C8 on C17 equatorial    12.7
5          C4-C5-O6-C7 -163°; C5-O6-C7-C8 114°; O6-C7-C8-C9 62°; C7 on C8 axial; C13 on C12 equatorial; C16 on C17 axial; C11 on C12 axial; C8 on C17 equatorial    12.8

**C1CCCC(S[C@@H]2CC[C@@]34C[C@@H]3CCC[C@@H]4C2)CC1**

conformer  shape                                energy above the lowest (kJ/mol)
1          C4-C5-S6-C7 162°; C5-S6-C7-C8 -112°  0.0
2          C4-C5-S6-C7 138°; C5-S6-C7-C8 -174°  0.6
3          C4-C5-S6-C7 62°; C5-S6-C7-C8 -98°    2.3
4          C4-C5-S6-C7 62°; C5-S6-C7-C8 45°     4.2
5          C4-C5-S6-C7 -87°; C5-S6-C7-C8 -156°  6.0

**C1CCCC(S[C@@H]2CC[C@]34C[C@@H]3CCC[C@@H]4C2)CC1**

conformer  shape                                 energy above the lowest (kJ/mol)
1          C4-C5-S6-C7 -165°; C5-S6-C7-C8 -157°  0.0
2          C4-C5-S6-C7 -60°; C5-S6-C7-C8 -58°    10.0
3          C4-C5-S6-C7 -179°; C5-S6-C7-C8 180°   13.2
4          C4-C5-S6-C7 63°; C5-S6-C7-C8 176°     13.3
5          C4-C5-S6-C7 -67°; C5-S6-C7-C8 -140°   15.2